Bonds broken and formed, computed (isolated molecules, 298.15 K, bond dissociation enthalpies in kcal/mol, from a machine-learned potential, ±0.6 kcal/mol):

CC(C)(C)CC=CC(=O)CS + O (water) -> CC(C)(C)O (tert-butanol) + CC=CC(=O)CS; broken C-C in CC(C)(C)CC=CC(=O)CS 69.9, O-H in O (water) 118.6; formed C-O in CC(C)(C)O (tert-butanol) 96.1, C-H in CC=CC(=O)CS 84.9; ΔH 188.5 - 181.0 = 7.5 kcal/mol

CC(C)CC(=O)C=CCC(C)(C)C + Br (hydrogen bromide) -> CC(C)(C)Br + CC=CC(=O)CC(C)C; broken C-C in CC(C)CC(=O)C=CCC(C)(C)C 69.8, Br-H in Br (hydrogen bromide) 87.2; formed C-Br in CC(C)(C)Br 71.1, C-H in CC=CC(=O)CC(C)C 84.8; ΔH 157.0 - 155.9 = 1.1 kcal/mol

CC(C)CC(=O)C=CCC=O + CCl (chloromethane) -> CC(=O)C=CCC=O + CC(C)CCl; broken C-C in CC(C)CC(=O)C=CCC=O 84.2, C-Cl in CCl (chloromethane) 83.6; formed C-C in CC(=O)C=CCC=O 84.8, C-Cl in CC(C)CCl 85.5; ΔH 167.8 - 170.3 = -2.5 kcal/mol